# Conformers, calculated (gas phase, atoms numbered as in the SMILES, hydrogens last, ±0.1 kcal/mol)

## CC/C=C\[C@@H]1C[C@H]1N(C)C

conformer,shape,relative energy (kcal/mol)
1,C1-C2-C3-C4 -110°; C3-C4-C5-C6 -147°; C6-C7-N8-C9 153°,0.00
2,C1-C2-C3-C4 -101°; C3-C4-C5-C6 -145°; C6-C7-N8-C9 -84°,0.04
3,C1-C2-C3-C4 119°; C3-C4-C5-C6 -146°; C6-C7-N8-C9 -84°,0.05
4,C1-C2-C3-C4 123°; C3-C4-C5-C6 -64°; C6-C7-N8-C9 153°,1.57

## CP(C)CC(=O)c1nncc(/C=C\c2ccc3ccccc3c2)n1

conformer,shape,relative energy (kcal/mol)
1,C1-P2-C4-C5 178°; P2-C4-C5-O6 -98°; C4-C5-C7-N8 28°; C10-C11-C12-C13 -41°; C12-C13-C14-C15 139°,0.00
2,C1-P2-C4-C5 -79°; P2-C4-C5-O6 98°; C4-C5-C7-N8 -26°; C10-C11-C12-C13 43°; C12-C13-C14-C15 -139°,0.00
3,C1-P2-C4-C5 179°; P2-C4-C5-O6 -95°; C4-C5-C7-N8 19°; C10-C11-C12-C13 34°; C12-C13-C14-C15 41°,0.42
4,C1-P2-C4-C5 85°; P2-C4-C5-O6 90°; C4-C5-C7-N8 167°; C10-C11-C12-C13 -174°; C12-C13-C14-C15 139°,1.17
5,C1-P2-C4-C5 168°; P2-C4-C5-O6 87°; C4-C5-C7-N8 -23°; C10-C11-C12-C13 33°; C12-C13-C14-C15 41°,1.51